Calculated geometry and vibrations (isolated molecules, Å, at the energy minimum)

C=C[C@H](CF)N/C=C\CC(C)=O, C9H14FNO

26
C=C[C@H](CF)N/C=C\CC(C)=O C9H14FNO
H -2.79 -2.64 0.09
C 0.69 1.91 -0.18
C 1.22 -0.29 0.69
F -0.19 2.15 -2.36
H 0.10 3.04 2.25
H -1.73 2.83 2.16
H 1.17 -2.15 -1.35
H 0.60 3.71 -1.36
H -1.76 -4.06 -0.23
C 1.12 -1.63 0.74
H 1.57 0.25 1.56
H 0.84 -3.51 -0.26
C -1.78 -3.04 0.16
H 1.75 2.48 -1.96
H -1.51 1.78 -0.04
C -0.63 2.13 0.50
H 1.49 2.31 0.46
O -1.22 -1.30 -1.36
C 0.78 2.64 -1.50
C -0.76 2.70 1.70
H 0.33 0.09 -1.09
C -0.83 -2.19 -0.63
H 1.40 -2.13 1.65
C 0.65 -2.45 -0.44
H -1.46 -3.09 1.20
N 0.96 0.50 -0.41

Harmonic vibrations (cm^-1): 22, 42, 67, 75, 90, 123, 138, 140, 182, 221, 303, 314, 369, 374, 412, 471, 528, 582, 629, 679, 707, 727, 761, 817, 873, 905, 941, 947, 968, 974, 996, 1025, 1048, 1056, 1106, 1155, 1183, 1188, 1202, 1262, 1275, 1295, 1310, 1317, 1333, 1345, 1395, 1419, 1424, 1465, 1470, 1485, 1488, 1507, 1530, 1690, 1703, 1754, 3037, 3042, 3044, 3067, 3111, 3116, 3128, 3138, 3164, 3165, 3170, 3212, 3234, 3501
Zero-point energy: 137.1 kcal/mol
Entropy at 298.15 K (vibrations below 60 cm^-1 counted as 60): 490.7 J/(mol K)
Rotational constants (GHz): 1.286, 0.539, 0.504

C=C[C@H](CF)N/C=C/CF, C7H11F2N

21
C=C[C@H](CF)N/C=C/CF C7H11F2N
F 0.73 -0.41 -3.30
H 1.19 -2.07 3.04
H -0.76 -1.13 -1.62
C -0.92 2.05 0.28
C 0.20 -1.84 2.65
H 0.86 -0.08 1.50
C -0.46 -1.28 0.36
H -1.08 -2.17 0.36
H 1.15 1.50 -2.85
N -0.54 -0.56 -0.82
F -0.48 -1.21 3.69
H -0.57 1.06 -2.90
C 0.19 1.76 -0.39
H 1.45 0.10 -0.84
H 0.99 2.49 -0.46
C 0.44 0.46 -1.11
C 0.42 0.74 -2.60
C 0.26 -0.98 1.45
H -0.32 -2.78 2.44
H -1.72 1.33 0.38
H -1.04 3.01 0.76

Harmonic vibrations (cm^-1): 51, 65, 92, 121, 134, 155, 226, 238, 336, 350, 366, 432, 502, 529, 593, 662, 742, 815, 862, 960, 966, 970, 977, 1006, 1016, 1036, 1055, 1130, 1155, 1176, 1249, 1266, 1288, 1302, 1326, 1330, 1367, 1395, 1414, 1422, 1444, 1510, 1516, 1534, 1696, 1721, 2972, 3056, 3068, 3108, 3132, 3151, 3163, 3168, 3195, 3253, 3608
Zero-point energy: 109.2 kcal/mol
Entropy at 298.15 K (vibrations below 60 cm^-1 counted as 60): 436.4 J/(mol K)
Rotational constants (GHz): 2.302, 0.611, 0.517